**Effects of one substituent (computed, isolated molecules, 298.15 K, machine-learned potential, ±0.5 kcal/mol)**

Bond dissociation enthalpy

substituent: molecule, product, bond dissociation enthalpy (kcal/mol)
formyl: CN(CC=O)C(=O)CS, C[N]C(=O)CS + [CH2]C=O, 82.1
acetyl: CC(=O)CN(C)C(=O)CS, [CH2]C(C)=O + C[N]C(=O)CS, 84.2
dimethylamino: CN(C)CN(C)C(=O)CS, [CH2]N(C)C + C[N]C(=O)CS, 84.5
tert-butyl: CN(CC(C)(C)C)C(=O)CS, C[N]C(=O)CS + [CH2]C(C)(C)C, 90.4
propargyl: C#CCCN(C)C(=O)CS, C#CC[CH2] + C[N]C(=O)CS, 91.1

Deprotonation enthalpy

substituent: molecule, product, deprotonation enthalpy (kcal/mol)
bromo: CCCNS(=O)(=O)CBr, CCC[N-]S(=O)(=O)CBr, 339.5
ethynyl: C#CCS(=O)(=O)NCCC, C#CCS(=O)(=O)[N-]CCC, 343.1
amino: CCCNS(=O)(=O)CN, CCC[N-]S(=O)(=O)CN, 343.3
phenyl: CCCNS(=O)(=O)Cc1ccccc1, CCC[N-]S(=O)(=O)Cc1ccccc1, 344.8
benzyl: CCCNS(=O)(=O)CCc1ccccc1, CCC[N-]S(=O)(=O)CCc1ccccc1, 346.3